# Computed acidities of N#Cc1nnc[nH]1 (gas phase, 298.15 K, from a machine-learned potential, ±1.8 kJ/mol)

ion formed	atom	deprotonation enthalpy (kJ/mol)
N#Cc1nnc[n-]1	N	1331